Relaxed molecules, computed positions (Å). Atoms in the order of the SMILES, hydrogens last

**O=C1NC(=O)[C@H](B(O)O)N1**

{"atoms": ["O", "C", "N", "C", "O", "C", "B", "O", "O", "N", "H", "H", "H", "H", "H"],
 "positions": [[-2.606, 0.791, -1.677], [-1.585, 0.312, -1.26], [-1.414, -1.035, -0.88], [-0.206, -1.269, -0.293], [0.183, -2.297, 0.221], [0.56, 0.031, -0.375], [1.088, 0.478, 1.059], [1.507, -0.438, 1.956], [1.124, 1.808, 1.318], [-0.376, 0.914, -1.048], [-2.16, -1.705, -0.938], [1.437, -0.166, -1.003], [1.335, -1.339, 1.649], [1.461, 2.005, 2.195], [-0.35, 1.91, -0.926]]}

Bonds of each atom but hydrogen, with their lengths:
O1: C2 1.202
C2: O1 1.202, N3 1.410, N10 1.367
N3: C2 1.410, C4 1.363, H11 1.004
C4: N3 1.363, O5 1.213, C6 1.511
O5: C4 1.213
C6: C4 1.511, B7 1.592, N10 1.452, H12 1.097
B7: C6 1.592, O8 1.349, O9 1.355
O8: B7 1.349, H13 0.967
O9: B7 1.355, H14 0.960
N10: C2 1.367, C6 1.452, H15 1.004

**CC(=O)OC[C@H](F)[S@](C)=O**

{"atoms": ["C", "C", "O", "O", "C", "C", "F", "S", "C", "O", "H", "H", "H", "H", "H", "H", "H", "H", "H"],
 "positions": [[-1.505, 2.015, -2.576], [-1.4, 0.987, -1.494], [-2.161, 0.854, -0.569], [-0.317, 0.201, -1.675], [-0.146, -0.835, -0.707], [0.412, -0.292, 0.586], [1.658, 0.246, 0.355], [0.489, -1.685, 1.771], [1.606, -0.879, 2.918], [1.239, -2.779, 1.115], [-1.565, 1.522, -3.544], [-2.385, 2.624, -2.409], [-0.611, 2.634, -2.576], [-1.095, -1.332, -0.515], [0.565, -1.535, -1.136], [-0.227, 0.473, 1.026], [2.538, -0.664, 2.403], [1.765, -1.585, 3.729], [1.142, 0.03, 3.295]]}

Bonds of each atom but hydrogen, with their lengths:
C1: C2 1.496, H11 1.088, H12 1.083, H13 1.087
C2: C1 1.496, O3 1.205, O4 1.350
O3: C2 1.205
O4: C2 1.350, C5 1.428
C5: O4 1.428, C6 1.509, H14 1.088, H15 1.086
C6: C5 1.509, F7 1.377, S8 1.830, H16 1.090
F7: C6 1.377
S8: C6 1.830, C9 1.792, O10 1.480
C9: S8 1.792, H17 1.086, H18 1.087, H19 1.088
O10: S8 1.480